# Reaction enthalpies from bond strengths, computed (isolated molecules, 298.15 K, bond dissociation enthalpies in kJ/mol, ±2 kJ/mol)

O=C1CC(C2CC2)CCN1C(F)(F)F + water (O) -> O=C1CC(O)CCN1C(F)(F)F + cyclopropane (C1CC1); broken C-C in O=C1CC(C2CC2)CCN1C(F)(F)F 413.9, O-H in water (O) 496.4; formed C-O in O=C1CC(O)CCN1C(F)(F)F 402.4, C-H in cyclopropane (C1CC1) 454.7; ΔH 910.3 - 857.1 = 53.2 kJ/mol

CCS(=O)(=O)NCC(C)C + hydrogen peroxide (OO) -> CC(C)CNS(=O)(=O)CO + methanol (CO); broken C-C in CCS(=O)(=O)NCC(C)C 388.2, O-O in hydrogen peroxide (OO) 209.5; formed C-O in CC(C)CNS(=O)(=O)CO 402.6, C-O in methanol (CO) 384.1; ΔH 597.7 - 786.7 = -189.0 kJ/mol